## Computed molecules in contact (gas phase, best geometry found, against the relaxed molecules far apart, ±0.1 kcal/mol)

pair,interaction energy (kcal/mol),closest contact
C=C with N#N,-0.7,H···N 2.81 Å
CB[C@@H]1CO1 with c1cc[nH]c1,-8.1,O···H 2.10 Å
CCC(N)=O with N,-8.4,H···N 2.05 Å
[Cl-] with N,-8.8,Cl···H 2.36 Å